Computed bond dissociation enthalpy by substituent (gas phase, 298.15 K, from a machine-learned potential, ±2 kJ/mol)

substituent: molecule, product, bond dissociation enthalpy (kJ/mol)
phenyl: C#Cc1cccc(NCc2ccccc2)c1, C#Cc1cccc(N[CH]c2ccccc2)c1 + [H], 336.0
vinyl: C#Cc1cccc(NCC=C)c1, C#Cc1cccc(N[CH]C=C)c1 + [H], 323.7
nitro: C#Cc1cccc(NC[N+](=O)[O-])c1, C#Cc1cccc(N[CH][N+](=O)[O-])c1 + [H], 347.9
amino: C#Cc1cccc(NCN)c1, C#Cc1cccc(N[CH]N)c1 + [H], 379.2
cyano: C#Cc1cccc(NCC#N)c1, C#Cc1cccc(N[CH]C#N)c1 + [H], 342.2
methoxy: C#Cc1cccc(NCOC)c1, C#Cc1cccc(N[CH]OC)c1 + [H], 391.4
ethyl: C#Cc1cccc(NCCC)c1, C#Cc1cccc(N[CH]CC)c1 + [H], 381.3
aminomethyl: C#Cc1cccc(NCCN)c1, C#Cc1cccc(N[CH]CN)c1 + [H], 377.7
cyclopropyl: C#Cc1cccc(NCC2CC2)c1, C#Cc1cccc(N[CH]C2CC2)c1 + [H], 378.5
carboxy: C#Cc1cccc(NCC(=O)O)c1, C#Cc1cccc(N[CH]C(=O)O)c1 + [H], 330.0
methylthio: C#Cc1cccc(NCSC)c1, C#Cc1cccc(N[CH]SC)c1 + [H], 368.5
fluoro: C#Cc1cccc(NCF)c1, C#Cc1cccc(N[CH]F)c1 + [H], 413.0
hydroxymethyl: C#Cc1cccc(NCCO)c1, C#Cc1cccc(N[CH]CO)c1 + [H], 376.8
methoxycarbonyl: C#Cc1cccc(NCC(=O)OC)c1, C#Cc1cccc(N[CH]C(=O)OC)c1 + [H], 332.8
acetoxy: C#Cc1cccc(NCOC(C)=O)c1, C#Cc1cccc(N[CH]OC(C)=O)c1 + [H], 409.5
isopropyl: C#Cc1cccc(NCC(C)C)c1, C#Cc1cccc(N[CH]C(C)C)c1 + [H], 382.9
acetamido: C#Cc1cccc(NCNC(C)=O)c1, C#Cc1cccc(N[CH]NC(C)=O)c1 + [H], 391.2
acetyl: C#Cc1cccc(NCC(C)=O)c1, C#Cc1cccc(N[CH]C(C)=O)c1 + [H], 319.3
carbamoyl: C#Cc1cccc(NCC(N)=O)c1, C#Cc1cccc(N[CH]C(N)=O)c1 + [H], 339.2
mercapto: C#Cc1cccc(NCS)c1, C#Cc1cccc(N[CH]S)c1 + [H], 373.7
trifluoromethyl: C#Cc1cccc(NCC(F)(F)F)c1, C#Cc1cccc(N[CH]C(F)(F)F)c1 + [H], 377.8
hydroxy: C#Cc1cccc(NCO)c1, C#Cc1cccc(N[CH]O)c1 + [H], 392.5
chloro: C#Cc1cccc(NCCl)c1, C#Cc1cccc(N[CH]Cl)c1 + [H], 397.1
formyl: C#Cc1cccc(NCC=O)c1, C#Cc1cccc(N[CH]C=O)c1 + [H], 312.2
methyl: C#Cc1cccc(NCC)c1, C#Cc1cccc(N[CH]C)c1 + [H], 380.6
ethynyl: C#CCNc1cccc(C#C)c1, C#C[CH]Nc1cccc(C#C)c1 + [H], 335.4
bromo: C#Cc1cccc(NCBr)c1, C#Cc1cccc(N[CH]Br)c1 + [H], 402.5
tert-butyl: C#Cc1cccc(NCC(C)(C)C)c1, C#Cc1cccc(N[CH]C(C)(C)C)c1 + [H], 382.4
dimethylamino: C#Cc1cccc(NCN(C)C)c1, C#Cc1cccc(N[CH]N(C)C)c1 + [H], 379.5
benzyl: C#Cc1cccc(NCCc2ccccc2)c1, C#Cc1cccc(N[CH]Cc2ccccc2)c1 + [H], 383.3
methylsulfonyl: C#Cc1cccc(NCS(C)(=O)=O)c1, C#Cc1cccc(N[CH]S(C)(=O)=O)c1 + [H], 368.2
H: C#Cc1cccc(NC)c1, C#Cc1cccc(N[CH2])c1 + [H], 383.3

isopropyl: CC(C)[SiH2]OCc1cccs1, CC(C)[SiH2] + [O]Cc1cccs1, 491.9
H: [SiH3]OCc1cccs1, [SiH3] + [O]Cc1cccs1, 471.5
2-oxopropyl: CC(=O)C[SiH2]OCc1cccs1, CC(=O)C[SiH2] + [O]Cc1cccs1, 494.0
4-methylphenyl: Cc1ccc([SiH2]OCc2cccs2)cc1, Cc1ccc([SiH2])cc1 + [O]Cc1cccs1, 484.6
cyclopropyl: c1csc(CO[SiH2]C2CC2)c1, [O]Cc1cccs1 + [SiH2]C1CC1, 491.6
benzyl: c1ccc(C[SiH2]OCc2cccs2)cc1, [SiH2]Cc1ccccc1 + [O]Cc1cccs1, 492.0

bromo: O=CCC(Br)CCCl, O=C[CH]C(Br)CCCl + [H], 381.1
ethyl: CCC(CC=O)CCCl, CCC([CH]C=O)CCCl + [H], 374.8
isopropenyl: C=C(C)C(CC=O)CCCl, C=C(C)C([CH]C=O)CCCl + [H], 381.3
H: O=CCCCCCl, O=C[CH]CCCCl + [H], 380.5
propargyl: C#CCC(CC=O)CCCl, C#CCC([CH]C=O)CCCl + [H], 378.7
tert-butyl: CC(C)(C)C(CC=O)CCCl, CC(C)(C)C([CH]C=O)CCCl + [H], 371.0
fluoromethyl: O=CCC(CF)CCCl, O=C[CH]C(CF)CCCl + [H], 384.8